Bond dissociation enthalpies (computed, isolated molecules, 298.15 K, ±0.02 eV):

C=Cc1ccnc(C=O)c1

| bond | radicals formed | bond dissociation enthalpy (eV) |
| --- | --- | --- |
| C-H | C=Cc1ccnc([C]=O)c1 + hydrogen atom, [H] | 4.053 |
| C-C | C=Cc1c[c]ncc1 + formyl radical, [CH]=O | 4.088 |
| C-H | C=[C]c1ccnc(C=O)c1 + hydrogen atom, [H] | 4.509 |
| C-H | C=Cc1c[c]nc(C=O)c1 + hydrogen atom, [H] | 4.689 |
| C-H | [CH]=Cc1ccnc(C=O)c1 + hydrogen atom, [H] | 4.820 |
| C-H | C=Cc1[c]cnc(C=O)c1 + hydrogen atom, [H] | 4.909 |
| C-H | C=Cc1[c]c(C=O)ncc1 + hydrogen atom, [H] | 4.969 |
| C-C | vinyl radical, [CH]=C + O=Cc1c[c]ccn1 | 5.028 |

COC(=O)c1cccc(S(=O)(=O)NCS)c1

| bond | radicals formed | bond dissociation enthalpy (eV) |
| --- | --- | --- |
| C-S | [CH2]NS(=O)(=O)c1cccc(C(=O)OC)c1 + sulfanyl radical, [SH] | 3.003 |
| N-S | COC(=O)c1cccc([S](=O)=O)c1 + [NH]CS | 3.157 |
| C-N | COC(=O)c1cccc(S([NH])(=O)=O)c1 + [CH2]S | 3.581 |
| C-S | COC(=O)c1c[c]ccc1 + O=[S](=O)NCS | 3.687 |
| S-H | COC(=O)c1cccc(S(=O)(=O)NC[S])c1 + hydrogen atom, [H] | 3.806 |
| C-O | methyl radical, [CH3] + [O]C(=O)c1cccc(S(=O)(=O)NCS)c1 | 3.828 |
| C-H | COC(=O)c1cccc(S(=O)(=O)N[CH]S)c1 + hydrogen atom, [H] | 3.984 |
| C-H | [CH2]OC(=O)c1cccc(S(=O)(=O)NCS)c1 + hydrogen atom, [H] | 4.317 |
| C-O | methoxy radical, C[O] + O=[C]c1cccc(S(=O)(=O)NCS)c1 | 4.374 |
| N-H | COC(=O)c1cccc(S(=O)(=O)[N]CS)c1 + hydrogen atom, [H] | 4.429 |
| C-C | CO[C]=O + O=S(=O)(NCS)c1c[c]ccc1 | 4.640 |
| C-H | COC(=O)c1c[c]cc(S(=O)(=O)NCS)c1 + hydrogen atom, [H] | 4.924 |
| C-H | COC(=O)c1[c]ccc(S(=O)(=O)NCS)c1 + hydrogen atom, [H] | 4.959 |
| C-H | COC(=O)c1cc[c]c(S(=O)(=O)NCS)c1 + hydrogen atom, [H] | 4.963 |
| C-H | COC(=O)c1[c]c(S(=O)(=O)NCS)ccc1 + hydrogen atom, [H] | 4.983 |

C=Cc1ncc(C2CC2)cn1

| bond | radicals formed | bond dissociation enthalpy (eV) |
| --- | --- | --- |
| C-H | C=Cc1ncc([C]2CC2)cn1 + hydrogen atom, [H] | 4.198 |
| C-H | C=Cc1n[c]c(C2CC2)cn1 + hydrogen atom, [H] | 4.537 |
| C-H | C=Cc1ncc(C2[CH]C2)cn1 + hydrogen atom, [H] | 4.702 |
| C-H | C=[C]c1ncc(C2CC2)cn1 + hydrogen atom, [H] | 4.868 |
| C-H | [CH]=Cc1ncc(C2CC2)cn1 + hydrogen atom, [H] | 4.873 |
| C-C | C=Cc1nc[c]cn1 + [CH]1CC1 | 4.977 |
| C-C | vinyl radical, [CH]=C + [c]1ncc(C2CC2)cn1 | 4.997 |

NC(=O)c1cc(C(N)=O)on1

| bond | radicals formed | bond dissociation enthalpy (eV) |
| --- | --- | --- |
| C-N | NC(=O)c1cc([C]=O)on1 + amino radical, [NH2] | 4.459 |
| C-N | amino radical, [NH2] + NC(=O)c1cc([C]=O)no1 | 4.506 |
| C-C | N[C]=O + NC(=O)c1c[c]no1 | 4.591 |
| C-C | NC(=O)c1c[c]on1 + N[C]=O | 4.644 |
| N-H | [NH]C(=O)c1cc(C(N)=O)no1 + hydrogen atom, [H] | 4.981 |
| N-H | [NH]C(=O)c1cc(C(N)=O)on1 + hydrogen atom, [H] | 5.042 |
| C-H | NC(=O)c1[c]c(C(N)=O)on1 + hydrogen atom, [H] | 5.401 |

NCOC(=O)c1cccc(CO)c1

| bond | radicals formed | bond dissociation enthalpy (eV) |
| --- | --- | --- |
| C-O | [CH2]c1cccc(C(=O)OCN)c1 + hydroxyl radical, [OH] | 3.482 |
| C-H | NCOC(=O)c1cccc([CH]O)c1 + hydrogen atom, [H] | 3.612 |
| C-O | [CH2]N + [O]C(=O)c1cccc(CO)c1 | 3.795 |
| C-N | amino radical, [NH2] + [CH2]OC(=O)c1cccc(CO)c1 | 3.929 |
| C-H | N[CH]OC(=O)c1cccc(CO)c1 + hydrogen atom, [H] | 4.208 |
| C-C | NCOC(=O)c1c[c]ccc1 + [CH2]O | 4.254 |
| C-O | NC[O] + O=[C]c1cccc(CO)c1 | 4.331 |
| N-H | [NH]COC(=O)c1cccc(CO)c1 + hydrogen atom, [H] | 4.505 |
| O-H | NCOC(=O)c1cccc(C[O])c1 + hydrogen atom, [H] | 4.513 |
| C-C | NCO[C]=O + OCc1c[c]ccc1 | 4.615 |
| C-H | NCOC(=O)c1cc[c]c(CO)c1 + hydrogen atom, [H] | 4.860 |
| C-H | NCOC(=O)c1[c]c(CO)ccc1 + hydrogen atom, [H] | 4.893 |
| C-H | NCOC(=O)c1c[c]cc(CO)c1 + hydrogen atom, [H] | 4.898 |
| C-H | NCOC(=O)c1[c]ccc(CO)c1 + hydrogen atom, [H] | 4.943 |

CS(=O)(=O)CC(=O)OCBr

| bond | radicals formed | bond dissociation enthalpy (eV) |
| --- | --- | --- |
| C-S | C[S](=O)=O + [CH2]C(=O)OCBr | 2.808 |
| C-Br | [CH2]OC(=O)CS(C)(=O)=O + bromine atom, [Br] | 2.948 |
| C-S | methyl radical, [CH3] + O=C(C[S](=O)=O)OCBr | 3.226 |
| C-O | CS(=O)(=O)CC([O])=O + [CH2]Br | 3.858 |
| C-C | [CH2]S(C)(=O)=O + O=[C]OCBr | 4.090 |
| C-O | CS(=O)(=O)C[C]=O + [O]CBr | 4.228 |
| C-H | CS(=O)(=O)CC(=O)O[CH]Br + hydrogen atom, [H] | 4.347 |
| C-H | CS(=O)(=O)[CH]C(=O)OCBr + hydrogen atom, [H] | 4.374 |
| C-H | [CH2]S(=O)(=O)CC(=O)OCBr + hydrogen atom, [H] | 4.574 |